Isomers, calculated (gas phase, 298.15 K, machine-learned potential, ±0.013 eV)

**C15H23N3S2**

| isomer | enthalpy above the lowest of these (eV) |
| --- | --- |
| N#C[C@H]1CCC[C@]2(/N=N/[C@H]3CCCCS3)CSCC[C@H]12 | 0.000 |
| N#C[C@H]1CCC[C@]2(/N=N/[C@H]3CCCCS3)CSCC[C@@H]12 | 0.017 |

**C15H26ClNO**

| isomer | enthalpy above the lowest of these (eV) |
| --- | --- |
| ON[C@]12CCCCC[C@H]1CC[C@H]1CC[C@@H](Cl)C[C@@H]12 | 0.000 |
| ON[C@]12CCCCC[C@H]1CC[C@@H]1CC[C@H](Cl)C[C@H]12 | 0.004 |
| ON[C@]12CCCCC[C@@H]1CC[C@H]1CC[C@@H](Cl)C[C@H]12 | 0.031 |
| ON[C@]12CCCCC[C@@H]1CC[C@H]1CC[C@H](Cl)C[C@H]12 | 0.375 |

**C15H28N2O2S2**

| isomer | enthalpy above the lowest of these (eV) |
| --- | --- |
| NC[C@H]1[C@H](CCO)CCC[C@@H]1NC(=O)[C@H]1CCSCSC1 | 0.000 |
| NC[C@H]1[C@H](CCO)CCC[C@H]1NC(=O)[C@H]1CCSCSC1 | 0.001 |
| NC[C@H]1[C@H](CCO)CCC[C@@H]1NC(=O)[C@@H]1CCSCSC1 | 0.010 |
| NC[C@H]1[C@@H](CCO)CCC[C@H]1NC(=O)[C@H]1CCSCSC1 | 0.137 |

**C5H10SSi**

| isomer | enthalpy above the lowest of these (eV) |
| --- | --- |
| CS/C=C/C=C/[SiH3] | 0.000 |
| CS/C=C\C=C\[SiH3] | 0.007 |
| CS/C=C/C=C\[SiH3] | 0.067 |
| CS/C=C\C=C/[SiH3] | 0.073 |